Conformers (calculated, isolated molecules, atoms numbered as in the SMILES, hydrogens last, ±0.1 kcal/mol)

CC(=O)c1cccnc1[Si](C)(C)C[N+](=O)[O-]

conformer	shape	energy above the lowest (kcal/mol)
1	C1-C2-C4-C5 -25°; N8-C9-Si10-C11 -103°; C9-Si10-C13-N14 -41°; Si10-C13-N14-O15 90°	0.00
2	C1-C2-C4-C5 1°; N8-C9-Si10-C11 110°; C9-Si10-C13-N14 -180°; Si10-C13-N14-O15 -88°	0.40
3	C1-C2-C4-C5 1°; N8-C9-Si10-C11 109°; C9-Si10-C13-N14 128°; Si10-C13-N14-O15 82°	1.42

CC(=O)c1ccnc(/C=N/O)n1

conformer	shape	energy above the lowest (kcal/mol)
1	C1-C2-C4-C5 180°; N7-C8-C9-N10 -180°; C9-N10-O11-H19 180°	0.00
2	C1-C2-C4-C5 180°; N7-C8-C9-N10 1°; C9-N10-O11-H19 -180°	0.50
3	C1-C2-C4-C5 0°; N7-C8-C9-N10 -1°; C9-N10-O11-H19 180°	5.79
4	C1-C2-C4-C5 14°; N7-C8-C9-N10 -180°; C9-N10-O11-H19 180°	6.37